Conformers, computed (isolated molecules, atoms numbered as in the SMILES, hydrogens last, ±0.4 kJ/mol)

**N#CCC[C@@H](F)C(=O)O**

conformer,shape,energy above the lowest (kJ/mol)
1,C2-C3-C4-C5 62°; C3-C4-C5-F6 59°; C4-C5-C7-O8 -112°; C5-C7-O9-H15 -180°,0.00
2,C2-C3-C4-C5 62°; C3-C4-C5-F6 60°; C4-C5-C7-O8 54°; C5-C7-O9-H15 -179°,0.33
3,C2-C3-C4-C5 180°; C3-C4-C5-F6 -60°; C4-C5-C7-O8 -109°; C5-C7-O9-H15 -179°,1.42
4,C2-C3-C4-C5 -62°; C3-C4-C5-F6 166°; C4-C5-C7-O8 58°; C5-C7-O9-H15 -1°,2.93
5,C2-C3-C4-C5 179°; C3-C4-C5-F6 59°; C4-C5-C7-O8 -109°; C5-C7-O9-H15 -178°,3.02

**CC(=O)O[C@@H](CC(F)(F)F)C1CC1**

conformer,shape,energy above the lowest (kJ/mol)
1,C1-C2-O4-C5 -178°; C2-O4-C5-C6 140°; O4-C5-C6-C7 -73°; C5-C6-C7-F8 63°; O4-C5-C11-C12 153°,0.00
2,C1-C2-O4-C5 179°; C2-O4-C5-C6 83°; O4-C5-C6-C7 -178°; C5-C6-C7-F8 -72°; O4-C5-C11-C12 77°,2.67
3,C1-C2-O4-C5 -177°; C2-O4-C5-C6 75°; O4-C5-C6-C7 52°; C5-C6-C7-F8 174°; O4-C5-C11-C12 153°,4.45
4,C1-C2-O4-C5 179°; C2-O4-C5-C6 -64°; O4-C5-C6-C7 -57°; C5-C6-C7-F8 -51°; O4-C5-C11-C12 71°,5.00
5,C1-C2-O4-C5 -177°; C2-O4-C5-C6 128°; O4-C5-C6-C7 -72°; C5-C6-C7-F8 63°; O4-C5-C11-C12 35°,5.34

**C[C@@H]1CCc2nnccc2[C@@H]([N+](=O)[O-])[C@H]1/C=N/O**

conformer,shape,energy above the lowest (kJ/mol)
1,C10-C11-N12-O13 -14°; C11-C15-C16-N17 -101°; C16-N17-O18-H32 179°,0.00
2,C10-C11-N12-O13 -78°; C11-C15-C16-N17 135°; C16-N17-O18-H32 179°,2.12
3,C10-C11-N12-O13 77°; C11-C15-C16-N17 -136°; C16-N17-O18-H32 -177°,4.71

**CC#CCSSCC**

conformer,shape,energy above the lowest (kJ/mol)
1,C3-C4-S5-S6 70°; C4-S5-S6-C7 -90°; S5-S6-C7-C8 -64°,0.00
2,C3-C4-S5-S6 68°; C4-S5-S6-C7 -89°; S5-S6-C7-C8 -175°,2.53
3,C3-C4-S5-S6 -180°; C4-S5-S6-C7 -87°; S5-S6-C7-C8 -68°,2.56
4,C3-C4-S5-S6 63°; C4-S5-S6-C7 -92°; S5-S6-C7-C8 177°,2.59
5,C3-C4-S5-S6 -66°; C4-S5-S6-C7 91°; S5-S6-C7-C8 177°,2.63

**COC(=O)N1CC[C@@H](CO)C1**

conformer,shape,energy above the lowest (kJ/mol)
1,C1-O2-C3-O4 -1°; O2-C3-N5-C6 0°; C7-C8-C9-O10 -62°; C8-C9-O10-H22 -179°,0.00
2,C1-O2-C3-O4 0°; O2-C3-N5-C6 -179°; C7-C8-C9-O10 179°; C8-C9-O10-H22 -179°,0.22
3,C1-O2-C3-O4 0°; O2-C3-N5-C6 0°; C7-C8-C9-O10 -63°; C8-C9-O10-H22 -178°,0.28
4,C1-O2-C3-O4 0°; O2-C3-N5-C6 177°; C7-C8-C9-O10 -63°; C8-C9-O10-H22 179°,0.52
5,C1-O2-C3-O4 0°; O2-C3-N5-C6 -179°; C7-C8-C9-O10 -64°; C8-C9-O10-H22 -180°,0.82

**COC(=O)[C@@H]1C[C@@H](N(C)C)OC1=O**

conformer,shape,energy above the lowest (kJ/mol)
1,C1-O2-C3-O4 4°; O2-C3-C5-C6 -152°; C6-C7-N8-C9 -176°,0.00
2,C1-O2-C3-O4 3°; O2-C3-C5-C6 -154°; C6-C7-N8-C9 65°,1.61
3,C1-O2-C3-O4 -3°; O2-C3-C5-C6 56°; C6-C7-N8-C9 -176°,4.16
4,C1-O2-C3-O4 -2°; O2-C3-C5-C6 58°; C6-C7-N8-C9 65°,6.18
5,C1-O2-C3-O4 4°; O2-C3-C5-C6 -153°; C6-C7-N8-C9 169°,8.67